Conformers (computed, isolated molecules, atoms numbered as in the SMILES, hydrogens last, ±0.1 kcal/mol):

**C[C@H]1CSCN(CCO)[C@H]1OCc1n[nH]cc1C(F)F**

conformer	shape	ΔE (kcal/mol)
1	C5-N6-C7-C8 -79°; N6-C7-C8-O9 -53°; C7-C8-O9-H33 44°; N6-C10-O11-C12 -77°; C10-O11-C12-C13 -73°; C1 on C2 axial; C7 on N6 axial; O11 on C10 equatorial; hydrogen bond O9-H···N6 2.26 Å	0.00
2	C5-N6-C7-C8 -83°; N6-C7-C8-O9 -58°; C7-C8-O9-H33 50°; N6-C10-O11-C12 -83°; C10-O11-C12-C13 175°; C1 on C2 axial; C7 on N6 axial; O11 on C10 equatorial	0.88
3	C5-N6-C7-C8 -88°; N6-C7-C8-O9 -62°; C7-C8-O9-H33 -47°; N6-C10-O11-C12 -151°; C10-O11-C12-C13 65°; C1 on C2 axial; C7 on N6 axial; O11 on C10 equatorial	2.54
4	C5-N6-C7-C8 104°; N6-C7-C8-O9 64°; C7-C8-O9-H33 -45°; N6-C10-O11-C12 -147°; C10-O11-C12-C13 87°; C1 on C2 axial; C7 on N6 equatorial; O11 on C10 equatorial	2.86
5	C5-N6-C7-C8 -86°; N6-C7-C8-O9 176°; C7-C8-O9-H33 62°; N6-C10-O11-C12 -62°; C10-O11-C12-C13 -62°; C1 on C2 axial; C7 on N6 axial; O11 on C10 equatorial	3.00

**C[C@H]1CSCN(CCO)[C@@H]1OCc1n[nH]cc1C(F)F**

conformer	shape	ΔE (kcal/mol)
1	C5-N6-C7-C8 -56°; N6-C7-C8-O9 -66°; C7-C8-O9-H33 50°; N6-C10-O11-C12 172°; C10-O11-C12-C13 -55°; C1 on C2 axial; C7 on N6 equatorial; O11 on C10 axial; hydrogen bond O9-H···O11 1.79 Å	0.00
2	C5-N6-C7-C8 76°; N6-C7-C8-O9 55°; C7-C8-O9-H33 -41°; N6-C10-O11-C12 77°; C10-O11-C12-C13 -171°; C1 on C2 equatorial; C7 on N6 axial; O11 on C10 equatorial; hydrogen bond O9-H···N6 2.29 Å	0.19
3	C5-N6-C7-C8 -72°; N6-C7-C8-O9 -56°; C7-C8-O9-H33 56°; N6-C10-O11-C12 73°; C10-O11-C12-C13 -161°	0.76
4	C5-N6-C7-C8 82°; N6-C7-C8-O9 54°; C7-C8-O9-H33 -41°; N6-C10-O11-C12 140°; C10-O11-C12-C13 -74°; C1 on C2 axial; C7 on N6 equatorial; O11 on C10 axial; hydrogen bond O9-H···N6 2.24 Å	1.54

**COc1ccc2cc(C(N)=O)oc2c1**

conformer	shape	ΔE (kcal/mol)
1	C1-O2-C3-C4 -180°; C7-C8-C9-N10 180°; C8-C9-N10-H21 179°	0.00
2	C1-O2-C3-C4 0°; C7-C8-C9-N10 180°; C8-C9-N10-H21 -179°	0.69
3	C1-O2-C3-C4 -180°; C7-C8-C9-N10 12°; C8-C9-N10-H21 172°	3.49
4	C1-O2-C3-C4 0°; C7-C8-C9-N10 -14°; C8-C9-N10-H21 -24°	4.61

**C#CCC1=C[C@H]1S**

conformer	shape	ΔE (kcal/mol)
1	C2-C3-C4-C5 6°; C5-C6-S7-H13 150°	0.00
2	C2-C3-C4-C5 6°; C5-C6-S7-H13 -82°	0.17
3	C2-C3-C4-C5 131°; C5-C6-S7-H13 149°	0.28
4	C2-C3-C4-C5 2°; C5-C6-S7-H13 26°	0.31
5	C2-C3-C4-C5 129°; C5-C6-S7-H13 -80°	0.65

**C=CCCSC(=O)CCC=C**

conformer	shape	ΔE (kcal/mol)
1	C1-C2-C3-C4 114°; C2-C3-C4-S5 177°; C3-C4-S5-C6 -81°; C4-S5-C6-O7 -2°; S5-C6-C8-C9 -129°	0.00
2	C1-C2-C3-C4 -118°; C2-C3-C4-S5 -63°; C3-C4-S5-C6 -77°; C4-S5-C6-O7 -4°; S5-C6-C8-C9 -118°	0.15
3	C1-C2-C3-C4 -115°; C2-C3-C4-S5 -179°; C3-C4-S5-C6 -80°; C4-S5-C6-O7 -1°; S5-C6-C8-C9 -148°	0.35
4	C1-C2-C3-C4 -117°; C2-C3-C4-S5 67°; C3-C4-S5-C6 81°; C4-S5-C6-O7 2°; S5-C6-C8-C9 -134°	0.59
5	C1-C2-C3-C4 -118°; C2-C3-C4-S5 -65°; C3-C4-S5-C6 -82°; C4-S5-C6-O7 -3°; S5-C6-C8-C9 156°	0.62

**CC(=O)[C@H]1N[C@H]1Br**

conformer	shape	ΔE (kcal/mol)
1	C1-C2-C4-N5 179°; hydrogen bond N5-H···O3 2.26 Å	0.00
2	C1-C2-C4-N5 2°	2.00
3	C1-C2-C4-N5 1°	3.62